Conformers, computed (isolated molecules, atoms numbered as in the SMILES, hydrogens last, machine-learned potential, ±0.004 eV)

Cc1ccc([C@@H]2NC(=O)[C@@H]2OC(F)(F)F)cc1:

conformer,shape,energy above the lowest (eV)
1,C4-C5-C6-N7 36°; C8-C10-O11-C12 162°; C10-O11-C12-F13 -66°,0.000
2,C4-C5-C6-N7 34°; C8-C10-O11-C12 113°; C10-O11-C12-F13 -178°,0.044
3,C4-C5-C6-N7 33°; C8-C10-O11-C12 108°; C10-O11-C12-F13 -176°,0.045

Cc1ccc([C@@H]2NC(=O)[C@@H]2c2ccco2)cc1:

conformer,shape,energy above the lowest (eV)
1,C4-C5-C6-N7 -152°; C8-C10-C11-C12 7°,0.000
2,C4-C5-C6-N7 21°; C8-C10-C11-C12 149°,0.050
3,C4-C5-C6-N7 20°; C8-C10-C11-C12 149°,0.050

Cc1ccc([C@@H]2NC(=O)[C@H]2c2ccco2)cc1:

conformer,shape,energy above the lowest (eV)
1,C4-C5-C6-N7 32°; C8-C10-C11-C12 -128°,0.000
2,C4-C5-C6-N7 27°; C8-C10-C11-C12 -9°,0.001
3,C4-C5-C6-N7 21°; C8-C10-C11-C12 -8°,0.002
4,C4-C5-C6-N7 -161°; C8-C10-C11-C12 -8°,0.003

N#C[C@@H]1C(=O)N[C@@H]1[C@H]1CO1:

conformer,shape,energy above the lowest (eV)
1,N6-C7-C8-C9 -27°,0.000
2,N6-C7-C8-C9 100°,0.069
3,N6-C7-C8-C9 -140°,0.179

16
N#C[C@@H]1C(=O)N[C@@H]1[C@H]1CO1 conformer 1, 0.000 eV
N -1.73 -1.60 1.76
C -0.94 -0.75 1.64
C 0.05 0.29 1.46
C -0.46 1.61 0.81
O -1.28 2.44 1.10
N 0.43 1.47 -0.21
C 0.96 0.18 0.20
C 0.64 -0.95 -0.75
C -0.53 -0.91 -1.62
O 0.77 -0.61 -2.13
H 0.59 0.46 2.38
H 0.58 2.00 -1.05
H 2.02 0.19 0.42
H 1.06 -1.91 -0.48
H -1.21 -0.07 -1.57
H -0.95 -1.85 -1.96

16
N#C[C@@H]1C(=O)N[C@@H]1[C@H]1CO1 conformer 2, 0.069 eV
N 1.99 1.97 -1.50
C 1.73 1.31 -0.58
C 1.38 0.46 0.54
C 1.84 -1.02 0.43
O 2.90 -1.58 0.40
N 0.54 -1.44 0.42
C -0.07 -0.12 0.55
C -0.97 0.27 -0.58
C -2.42 0.15 -0.43
O -1.77 1.41 -0.32
H 1.68 0.92 1.48
H 0.16 -2.37 0.48
H -0.58 0.04 1.50
H -0.54 0.22 -1.57
H -3.04 0.02 -1.31
H -2.83 -0.24 0.50

16
N#C[C@@H]1C(=O)N[C@@H]1[C@H]1CO1 conformer 3, 0.179 eV
N -0.10 1.84 2.28
C 0.42 1.14 1.53
C 1.14 0.24 0.65
C 1.74 0.82 -0.67
O 2.42 1.76 -0.94
N 1.20 -0.20 -1.39
C 0.41 -0.78 -0.29
C -1.07 -0.67 -0.52
C -2.05 -0.33 0.51
O -1.63 0.63 -0.47
H 1.93 -0.26 1.22
H 1.13 -0.33 -2.38
H 0.67 -1.81 -0.08
H -1.41 -1.26 -1.36
H -3.07 -0.68 0.39
H -1.73 -0.11 1.52